Computed electron affinities of radicals (gas phase, 298.15 K, ±3 kJ/mol)

radical: anion, electron affinity (kJ/mol)
CS[C](C)C(=O)NCC1CC1: CS[C-](C)C(=O)NCC1CC1, 157.2
CS[C](CC(C)(C)C)C(=O)NCC(=O)O: CS[C-](CC(C)(C)C)C(=O)NCC(=O)O, 184.3
CSC(CC(C)(C)C)C(=O)N[CH]C(=O)O: CSC(CC(C)(C)C)C(=O)N[CH-]C(=O)O, 186.3
CSC(CC(C)=O)C(=O)N[CH]S(C)(=O)=O: CSC(CC(C)=O)C(=O)N[CH-]S(C)(=O)=O, 208.1
CS[C](CC(C)=O)C(=O)NCS(C)(=O)=O: CS[C-](CC(C)=O)C(=O)NCS(C)(=O)=O, 248.1
[CH2]S(=O)(=O)CNC(=O)C(CC(C)=O)SC: [CH2-]S(=O)(=O)CNC(=O)C(CC(C)=O)SC, 261.1
CSC(C)C(=O)[N]CC1CC1: CSC(C)C(=O)[N-]CC1CC1, 282.4
CSC([CH]C(C)=O)C(=O)NCS(C)(=O)=O: CSC([CH-]C(C)=O)C(=O)NCS(C)(=O)=O, 283.6
[CH2]C(=O)CC(SC)C(=O)NCS(C)(=O)=O: [CH2-]C(=O)CC(SC)C(=O)NCS(C)(=O)=O, 284.4
CSC(CC(C)=O)C(=O)[N]CS(C)(=O)=O: CSC(CC(C)=O)C(=O)[N-]CS(C)(=O)=O, 366.5
CSC(CC(C)(C)C)C(=O)[N]CC(=O)O: CSC(CC(C)(C)C)C(=O)[N-]CC(=O)O, 370.1
CSC(CC(C)(C)C)C(=O)NCC([O])=O: CSC(CC(C)(C)C)C(=O)NCC(=O)[O-], 395.1